A molecule relaxed and distorted: calculated positions (Å); atoms in the order of the SMILES, hydrogens last

CC(=O)NC(=O)CCC(=O)OC(F)(F)F

10.104 eV higher:
atom x y z
C1 -1.129 3.313 1.097
C2 -2.208 2.245 1.540
O3 -3.118 2.419 2.218
N4 -2.000 1.012 0.808
C5 -1.060 0.553 -0.150
O6 -0.172 1.193 -0.604
C7 -1.299 -0.829 -0.476
C8 -0.114 -1.671 -1.250
C9 1.124 -1.601 -0.434
O10 1.113 -1.661 0.785
O11 2.217 -1.866 -1.218
C12 3.368 -2.226 -0.689
F13 3.415 -3.089 0.027
F14 4.388 -2.371 -1.324
F15 3.793 -1.021 0.308
H16 -0.959 3.411 0.083
H17 -1.267 4.289 1.578
H18 0.139 2.758 1.320
H19 -2.699 0.486 1.111
H20 -2.131 -0.919 -1.006
H21 -1.658 -1.673 0.355
H22 -0.343 -2.122 -1.885
H23 0.143 -0.816 -2.326

Relaxed:
atom x y z
C1 -0.964 3.254 1.152
C2 -2.040 2.249 1.416
O3 -2.981 2.445 2.149
N4 -1.954 0.998 0.784
C5 -1.016 0.523 -0.107
O6 -0.067 1.161 -0.502
C7 -1.296 -0.891 -0.581
C8 -0.109 -1.443 -1.341
C9 1.070 -1.620 -0.431
O10 1.062 -1.607 0.760
O11 2.206 -1.839 -1.188
C12 3.386 -2.065 -0.526
F13 3.328 -3.150 0.228
F14 4.307 -2.248 -1.454
F15 3.739 -1.040 0.226
H16 -0.922 3.495 0.092
H17 -1.187 4.138 1.740
H18 0.010 2.846 1.414
H19 -2.706 0.381 1.049
H20 -2.176 -0.865 -1.227
H21 -1.536 -1.521 0.276
H22 -0.339 -2.419 -1.772
H23 0.183 -0.785 -2.156